Calculated reaction thermochemistry (isolated molecules, 298.15 K, ±0.5 kcal/mol)

reaction: type | reaction enthalpy (kcal/mol)
CC(=O)CCNN -> CC(=O)CC=NN + [H][H]: reverse of the hydrogenation of the C=N bond | 15.6
CC=O + CCC=NN -> CC(=O)CC=NN + C: reverse of the exchange of groups with methane | -9.9
C=NN + CC(C)(C)C -> CC(C)(C)C=NN + C: reverse of the exchange of groups with methane | -6.0
CC(C)(C=NN)CCl + Cl -> CC(C)(C)C=NN + ClCl: reverse of the chlorination of a saturated carbon | 28.6
C=NN + CCC -> CCC=NN + C: reverse of the exchange of groups with methane | -6.7
NN=CCCCl + Cl -> CCC=NN + ClCl: reverse of the chlorination of a saturated carbon | 28.7
NN=CC(=O)OCCl + Cl -> COC(=O)C=NN + ClCl: reverse of the chlorination of a saturated carbon | 28.1
COC(=O)CNN -> COC(=O)C=NN + [H][H]: reverse of the hydrogenation of the C=N bond | 15.1
COCNN -> COC=NN + [H][H]: reverse of the hydrogenation of the C=N bond | 13.5
NN=COCCl + Cl -> COC=NN + ClCl: reverse of the chlorination of a saturated carbon | 28.6
COCCNN -> COCC=NN + [H][H]: reverse of the hydrogenation of the C=N bond | 16.9
CC=NN + COC -> COCC=NN + C: reverse of the exchange of groups with methane | -3.8